Relaxed molecules, computed positions (pm). Atoms in no particular order

H1: at (-228.3, -22.0, -358.6)
C2: at (-146.0, -14.6, -288.4)
H3: at (-239.5, 62.3, 103.5)
H4: at (257.3, 75.8, 332.1)
H5: at (-132.4, -68.9, 154.2)
O6: at (-203.2, -28.1, -159.6)
C7: at (-119.4, -19.7, -53.1)
H8: at (7.9, 100.2, 223.1)
H9: at (60.5, 2.0, -160.8)
O10: at (233.3, -25.1, 22.5)
C11: at (305.3, -3.0, 135.6)
C12: at (-196.2, -33.3, 73.8)
H13: at (-96.5, 82.0, -299.2)
C14: at (95.6, 59.4, 176.2)
H15: at (-74.1, -94.5, -307.7)
H16: at (-278.0, -103.5, 58.2)
C17: at (226.4, 48.3, 232.9)
C18: at (13.6, -1.7, -63.7)
H19: at (409.6, -28.3, 130.6)
C20: at (104.4, 13.0, 48.1)

Bonds of each atom but hydrogen, with their lengths:
C2: H1 108.4, O6 141.6, H13 109.1, H15 109.2
O6: C2 141.6, C7 135.8
C7: O6 135.8, C12 149.0, C18 134.6
O10: C11 135.9, C20 136.8
C11: O10 135.9, C17 135.4, H19 107.4
C12: H3 109.1, H5 108.6, C7 149.0, H16 108.9
C14: H8 107.5, C17 143.0, C20 136.5
C17: H4 107.5, C11 135.4, C14 143.0
C18: C7 134.6, H9 107.9, C20 144.8
C20: O10 136.8, C14 136.5, C18 144.8

Double bond: C7=C18
Aromatic bonds: O10:C11, O10:C20, C11:C17, C14:C17, C14:C20

SMILES: CO/C(C)=C/c1ccco1

Atoms in the order of the SMILES: C2, O6, C7, C12, C18, C20, C14, C17, C11, O10

---

C1: at (115.0, -69.1, -5.0)
C2: at (-273.4, 173.2, 105.0)
C3: at (19.1, 146.0, -60.3)
H4: at (-280.9, 233.3, 194.4)
C5: at (145.4, 61.0, -79.4)
H6: at (404.7, -233.6, -18.6)
H7: at (-81.2, -165.4, 21.8)
H8: at (235.3, 111.3, -43.9)
C9: at (-307.1, 26.6, 115.6)
H10: at (0.2, 211.0, -145.6)
N11: at (344.4, -155.0, 1.3)
C12: at (-164.9, 70.1, 96.3)
C13: at (207.2, -183.9, -40.4)
H14: at (-173.0, 55.4, -114.0)
H15: at (159.8, 37.7, -185.5)
H16: at (-100.0, 61.7, 182.7)
C17: at (-97.0, 45.9, -36.1)
H18: at (-34.8, -131.6, -144.9)
H19: at (174.9, -274.1, 11.9)
H20: at (-300.6, 224.2, 13.6)
H21: at (-336.8, -11.3, 212.2)
H22: at (29.8, 210.6, 27.0)
H23: at (122.7, -50.9, 102.7)
H24: at (-356.5, -19.6, 31.5)
C25: at (-31.0, -93.2, -42.7)
H26: at (197.6, -203.7, -148.1)
H27: at (380.8, -76.9, -51.7)

Bonds of each atom but hydrogen, with their lengths:
C1: C5 152.9, C13 151.4, H23 109.5, C25 152.7
C2: H4 108.0, C9 150.8, C12 149.9, H20 108.1
C3: C5 153.4, H10 108.9, C17 155.2, H22 109.1
C5: C1 152.9, C3 153.4, H8 109.0, H15 109.6
C9: C2 150.8, C12 150.0, H21 107.9, H24 107.9
N11: H6 101.0, C13 146.3, H27 101.2
C12: C2 149.9, C9 150.0, H16 108.4, C17 150.8
C13: C1 151.4, N11 146.3, H19 109.2, H26 109.9
C17: C3 155.2, C12 150.8, H14 109.2, C25 154.1
C25: C1 152.7, H7 109.1, C17 154.1, H18 109.2

SMILES: NC[C@H]1CC[C@H](C2CC2)C1

Atoms in the order of the SMILES: N11, C13, C1, C5, C3, C17, C12, C2, C9, C25

---

H1: at (-165.9, -62.0, 230.4)
O2: at (47.1, 196.2, -112.2)
H3: at (-228.5, -211.7, 158.3)
C4: at (42.4, 71.6, -51.8)
N5: at (-99.7, -106.3, 33.1)
H6: at (246.2, 220.7, -67.7)
C7: at (-200.7, -108.6, 137.3)
H8: at (167.5, 342.4, -175.1)
H9: at (-165.7, 78.9, -39.2)
H10: at (-11.2, -279.9, 103.5)
C11: at (-76.7, 20.2, -19.9)
C12: at (18.7, -182.1, 66.6)
Br13: at (245.9, 143.7, -303.6)
C14: at (172.6, 238.4, -145.8)
H15: at (79.8, -195.9, -22.5)
H16: at (79.7, -132.5, 143.5)
H17: at (137.4, 22.2, -38.0)
H18: at (-289.1, -55.3, 103.1)

Bonds of each atom but hydrogen, with their lengths:
O2: C4 138.5, C14 136.6
C4: O2 138.5, C11 133.6, H17 108.0
N5: C7 145.1, C11 139.1, C12 144.5
C7: H1 109.8, H3 108.8, N5 145.1, H18 108.7
C11: C4 133.6, N5 139.1, H9 108.3
C12: N5 144.5, H10 108.7, H15 108.9, H16 110.0
Br13: C14 198.1
C14: O2 136.6, H6 108.8, H8 108.2, Br13 198.1

Double bond: C4=C11

SMILES: CN(C)/C=C/OCBr

Atoms in the order of the SMILES: C7, N5, C12, C11, C4, O2, C14, Br13

---

C1: at (-167.7, 72.7, 158.6)
C2: at (11.4, -76.1, 310.8)
C3: at (108.7, 57.5, -217.3)
C4: at (-109.7, -34.9, 364.6)
H5: at (92.3, -166.2, -402.8)
H6: at (263.4, -214.4, -407.1)
Cl7: at (-149.5, -77.1, 527.6)
S8: at (241.4, 1.2, -313.3)
O9: at (95.9, 9.3, -89.8)
H10: at (-238.3, 129.3, 99.6)
H11: at (-153.9, 219.5, -106.7)
C12: at (-12.7, 69.8, -34.3)
C13: at (-46.1, 32.9, 102.4)
H14: at (-3.1, 201.6, -334.6)
C15: at (185.6, -167.8, -347.0)
H16: at (173.8, -223.0, -254.3)
H17: at (80.1, -133.6, 370.7)
C18: at (-68.2, 156.8, -123.7)
H19: at (-293.9, 70.0, 332.7)
C20: at (-199.7, 39.5, 289.3)
C21: at (10.3, 148.2, -242.3)
C22: at (42.8, -42.0, 179.9)
H23: at (137.2, -73.1, 137.4)

Bonds of each atom but hydrogen, with their lengths:
C1: H10 108.0, C13 139.7, C20 138.6
C2: C4 138.8, H17 107.8, C22 138.9
C3: S8 173.2, O9 136.9, C21 136.1
C4: C2 138.8, Cl7 173.0, C20 138.9
Cl7: C4 173.0
S8: C3 173.2, C15 181.1
O9: C3 136.9, C12 136.1
C12: O9 136.1, C13 145.5, C18 136.5
C13: C1 139.7, C12 145.5, C22 139.7
C15: H5 108.7, H6 108.8, S8 181.1, H16 108.5
C18: H11 107.5, C12 136.5, C21 142.5
C20: C1 138.6, C4 138.9, H19 108.1
C21: C3 136.1, H14 107.5, C18 142.5
C22: C2 138.9, C13 139.7, H23 108.1

Aromatic bonds: C1:C13, C1:C20, C2:C4, C2:C22, C3:O9, C3:C21, C4:C20, O9:C12, C12:C18, C13:C22, C18:C21

SMILES: CSc1ccc(-c2ccc(Cl)cc2)o1

Atoms in the order of the SMILES: C15, S8, C3, C21, C18, C12, C13, C1, C20, C4, Cl7, C2, C22, O9

---

H1: at (27.9, -231.5, 55.0)
C2: at (-53.3, 303.7, 200.1)
C3: at (35.8, 226.8, -7.1)
C4: at (153.4, 4.0, -23.8)
C5: at (-32.2, 324.2, 64.9)
H6: at (221.8, 48.5, -96.1)
C7: at (-16.3, -16.6, -202.1)
H8: at (52.9, 241.7, -112.8)
H9: at (-68.1, 414.5, 18.1)
C10: at (58.7, 93.9, 191.2)
C11: at (81.6, 110.3, 54.6)
F12: at (-118.7, 397.5, 270.5)
C13: at (-8.9, 190.3, 265.2)
C14: at (-33.3, -168.2, -9.5)
H15: at (-198.6, -304.6, -10.5)
H16: at (-199.1, -188.4, -144.6)
O17: at (150.8, -180.4, -168.3)
H18: at (98.0, -255.9, -197.6)
C19: at (62.9, -92.5, -101.7)
O20: at (-66.0, -346.7, -164.8)
H21: at (-26.6, 178.6, 371.1)
H22: at (213.0, -58.6, 42.7)
C23: at (-135.7, -252.3, -82.8)
H24: at (-128.2, -386.7, -225.7)
H25: at (94.8, 4.8, 241.0)
N26: at (-79.9, 40.3, -280.2)
H27: at (-86.7, -96.7, 53.3)

Bonds of each atom but hydrogen, with their lengths:
C2: C5 138.4, F12 134.3, C13 138.1
C3: C5 138.9, H8 108.1, C11 139.6
C4: H6 109.0, C11 150.3, C19 153.5, H22 109.1
C5: C2 138.4, C3 138.9, H9 107.9
C7: C19 148.7, N26 115.7
C10: C11 139.5, C13 139.1, H25 108.3
C11: C3 139.6, C4 150.3, C10 139.5
F12: C2 134.3
C13: C2 138.1, C10 139.1, H21 108.0
C14: H1 109.1, C19 153.3, C23 151.4, H27 109.1
O17: H18 96.7, C19 141.0
C19: C4 153.5, C7 148.7, C14 153.3, O17 141.0
O20: C23 143.2, H24 95.8
C23: C14 151.4, H15 109.2, H16 109.2, O20 143.2
N26: C7 115.7

Triple bond: C7#N26
Aromatic bonds: C2:C5, C2:C13, C3:C5, C3:C11, C10:C11, C10:C13

SMILES: N#C[C@](O)(CCO)Cc1ccc(F)cc1

Atoms in the order of the SMILES: N26, C7, C19, O17, C14, C23, O20, C4, C11, C10, C13, C2, F12, C5, C3

---

H1: at (504.1, 215.8, 233.0)
H2: at (-110.1, 146.8, -118.8)
H3: at (228.5, 384.1, 61.2)
H4: at (408.1, 330.0, 326.0)
H5: at (-46.0, -337.7, -261.1)
H6: at (331.6, 37.4, 288.4)
O7: at (35.2, -191.4, 8.1)
H8: at (-311.1, 20.6, -182.9)
H9: at (-103.4, -99.2, -220.8)
H10: at (-355.0, -370.5, -270.4)
C11: at (-155.5, -123.3, -127.1)
H12: at (-325.5, -45.6, -20.2)
C13: at (206.2, 284.0, 95.9)
H14: at (450.5, 366.8, 159.1)
C15: at (-213.0, -261.4, -138.0)
H16: at (-141.8, -467.7, -177.5)
C17: at (-166.1, 99.6, -37.7)
C18: at (-139.3, -366.6, -215.1)
C19: at (146.0, 28.5, 182.9)
C20: at (-266.6, -308.6, -270.4)
C21: at (88.2, 222.4, 55.1)
H22: at (-222.2, 177.2, 13.9)
H23: at (124.0, -71.8, 216.3)
C24: at (263.5, 90.2, 223.0)
C25: at (295.7, 219.2, 180.3)
C26: at (421.6, 286.6, 226.9)
C27: at (-49.2, -109.4, -17.9)
H28: at (-126.3, -3.9, 144.8)
C29: at (-70.2, 24.5, 54.7)
H30: at (-258.8, -240.6, -354.0)
H31: at (21.1, 276.4, -10.2)
C32: at (56.5, 93.6, 97.5)
C33: at (-254.3, -11.1, -95.6)
H34: at (-266.2, -294.9, -49.9)

Bonds of each atom but hydrogen, with their lengths:
O7: C27 120.5
C11: H9 109.9, C15 150.0, C27 153.0, C33 152.8
C13: H3 108.3, C21 139.2, C25 139.0
C15: C11 150.0, C18 149.8, C20 150.4, H34 108.2
C17: H2 109.3, H22 108.8, C29 152.9, C33 152.9
C18: H5 108.0, C15 149.8, H16 107.9, C20 150.4
C19: H23 108.0, C24 138.6, C32 139.8
C20: H10 107.9, C15 150.4, C18 150.4, H30 108.0
C21: C13 139.2, H31 108.1, C32 139.3
C24: H6 108.2, C19 138.6, C25 139.6
C25: C13 139.0, C24 139.6, C26 150.2
C26: H1 108.9, H4 109.0, H14 108.9, C25 150.2
C27: O7 120.5, C11 153.0, C29 153.8
C29: C17 152.9, C27 153.8, H28 109.9, C32 150.5
C32: C19 139.8, C21 139.3, C29 150.5
C33: H8 108.9, C11 152.8, H12 109.3, C17 152.9

Double bond: O7=C27
Aromatic bonds: C13:C21, C13:C25, C19:C24, C19:C32, C21:C32, C24:C25

SMILES: Cc1ccc([C@H]2CC[C@H](C3CC3)C2=O)cc1

Atoms in the order of the SMILES: C26, C25, C13, C21, C32, C29, C17, C33, C11, C15, C18, C20, C27, O7, C19, C24

---

F1: at (-119.3, 251.8, -32.8)
C2: at (81.8, -149.3, -28.4)
C3: at (-59.9, -8.4, 104.3)
H4: at (131.0, -235.7, -70.4)
C5: at (34.9, 79.4, 20.5)
F6: at (235.3, 15.4, -103.9)
H7: at (-50.7, -226.8, 124.9)
H8: at (-131.4, -174.5, -21.5)
H9: at (-98.7, 89.0, -148.8)
H10: at (-25.6, -9.0, 207.6)
C11: at (124.8, -24.2, -39.2)
H12: at (-161.6, 30.1, 103.4)
C13: at (-48.8, -151.5, 46.2)
C14: at (-36.4, 155.9, -89.3)
H15: at (90.4, 150.7, 81.6)
H16: at (34.2, 207.2, -154.4)

Bonds of each atom but hydrogen, with their lengths:
F1: C14 138.8
C2: H4 107.9, C11 132.7, C13 150.4
C3: C5 154.0, H10 108.8, H12 108.7, C13 154.8
C5: C3 154.0, C11 149.6, C14 151.6, H15 109.1
F6: C11 134.0
C11: C2 132.7, C5 149.6, F6 134.0
C13: C2 150.4, C3 154.8, H7 108.9, H8 109.2
C14: F1 138.8, C5 151.6, H9 109.1, H16 108.9

Double bond: C2=C11

SMILES: FC[C@H]1CCC=C1F

Atoms in the order of the SMILES: F1, C14, C5, C3, C13, C2, C11, F6

---

C1: at (-47.0, -226.0, -52.4)
C2: at (-46.7, -93.0, 7.3)
H3: at (13.9, 134.1, -122.2)
H4: at (-126.6, -67.3, 76.1)
H5: at (-71.6, 311.6, 32.0)
H6: at (-126.4, -294.6, -26.4)
C7: at (50.5, 134.7, -19.2)
Cl8: at (218.3, -70.8, -59.6)
C9: at (-47.1, 209.9, 67.0)
H10: at (101.7, -8.5, 133.4)
H11: at (46.4, -269.5, -85.2)
C12: at (75.6, -7.5, 27.8)
O13: at (-95.7, 166.7, 168.6)
H14: at (143.7, 191.8, -20.0)
O15: at (-89.1, -111.3, -127.4)

Bonds of each atom but hydrogen, with their lengths:
C1: C2 145.8, H6 108.1, H11 108.1, O15 143.4
C2: C1 145.8, H4 108.5, C12 150.6, O15 142.4
C7: H3 109.3, C9 150.4, C12 151.9, H14 109.3
Cl8: C12 178.9
C9: H5 110.3, C7 150.4, O13 120.6
C12: C2 150.6, C7 151.9, Cl8 178.9, H10 108.8
O13: C9 120.6
O15: C1 143.4, C2 142.4

Double bond: C9=O13

SMILES: O=CC[C@H](Cl)[C@@H]1CO1

Atoms in the order of the SMILES: O13, C9, C7, C12, Cl8, C2, C1, O15